Geometry and vibrations (computed, gas phase, Å, at the energy minimum)

C[C@H](CC(=O)O)[N+](=O)[O-], C4H7NO4:

Vibrational wavenumbers, cm⁻¹: 34, 62, 85, 151, 229, 272, 319, 351, 397, 508, 571, 625, 650, 674, 731, 874, 891, 929, 967, 1073, 1119, 1174, 1189, 1249, 1296, 1346, 1374, 1398, 1427, 1445, 1455, 1502, 1512, 1619, 1823, 3053, 3068, 3124, 3133, 3143, 3152, 3772
Zero-point energy: 3.333 eV
Entropy at 298.15 K (vibrations below 60 cm^-1 counted as 60): 398.5 J/(mol K)
Rotational constants (GHz): 2.710, 1.175, 1.007

16
C4H7NO4
C 0.80 -0.50 -1.81
C 0.14 0.26 -0.67
C 0.47 -0.32 0.69
C -0.14 0.49 1.81
O -0.63 1.58 1.69
O -0.04 -0.16 2.98
N -1.35 0.22 -0.91
O -1.78 0.97 -1.76
O -2.01 -0.58 -0.27
H 0.52 -0.06 -2.76
H 0.49 -1.55 -1.79
H 1.88 -0.45 -1.70
H 0.38 1.32 -0.72
H 1.55 -0.30 0.82
H 0.14 -1.35 0.77
H -0.43 0.42 3.65

C=C[C@H](CF)N/C=C/N, C6H11FN2:

Vibrational wavenumbers, cm⁻¹: 71, 95, 117, 145, 160, 226, 240, 282, 338, 350, 391, 452, 591, 623, 666, 760, 765, 818, 863, 923, 958, 978, 1018, 1029, 1053, 1073, 1131, 1158, 1216, 1249, 1286, 1304, 1326, 1344, 1382, 1399, 1421, 1440, 1507, 1520, 1655, 1694, 1744, 2953, 3068, 3130, 3147, 3160, 3165, 3201, 3251, 3523, 3563, 3618
Zero-point energy: 4.621 eV
Entropy at 298.15 K (vibrations below 60 cm^-1 counted as 60): 413.4 J/(mol K)
Rotational constants (GHz): 2.305, 0.962, 0.755

20
C6H11FN2
C 0.29 -1.96 0.95
C 0.95 -1.36 -0.05
C 1.06 0.13 -0.22
C 2.49 0.52 0.10
F 2.67 1.88 -0.15
N 0.17 0.87 0.66
C -1.18 1.00 0.27
C -1.81 0.28 -0.67
N -3.15 0.50 -1.06
H -0.23 -1.37 1.69
H 0.27 -3.04 1.03
H 1.46 -1.96 -0.80
H 0.86 0.38 -1.27
H 2.70 0.34 1.15
H 3.19 -0.03 -0.53
H 0.57 1.78 0.85
H -1.72 1.75 0.84
H -1.30 -0.49 -1.23
H -3.67 -0.36 -1.11
H -3.63 1.14 -0.44

C[C@H]1CCNC[C@H]1N(C)C, C8H18N2:

Vibrational wavenumbers, cm⁻¹: 75, 127, 171, 193, 212, 244, 262, 304, 328, 360, 388, 404, 441, 482, 498, 569, 618, 773, 808, 846, 898, 921, 975, 995, 999, 1039, 1049, 1068, 1083, 1108, 1122, 1144, 1170, 1183, 1194, 1223, 1230, 1270, 1296, 1302, 1319, 1348, 1367, 1377, 1387, 1395, 1422, 1434, 1443, 1474, 1480, 1492, 1494, 1499, 1505, 1506, 1511, 1521, 1522, 1529, 2901, 2932, 2938, 2954, 2960, 3032, 3042, 3047, 3080, 3084, 3088, 3091, 3108, 3113, 3131, 3137, 3140, 3542
Zero-point energy: 7.112 eV
Entropy at 298.15 K (vibrations below 60 cm^-1 counted as 60): 412.4 J/(mol K)
Rotational constants (GHz): 2.094, 1.034, 0.807

28
C8H18N2
C -0.85 1.08 1.53
C -1.03 0.55 0.11
C -1.12 1.69 -0.92
C 0.23 2.36 -1.15
N 1.17 1.34 -1.58
C 1.38 0.32 -0.56
C 0.07 -0.43 -0.31
N 0.26 -1.49 0.69
C 1.31 -2.42 0.31
C -0.97 -2.24 0.89
H -1.68 1.75 1.78
H 0.07 1.65 1.64
H -0.82 0.27 2.25
H -1.99 0.03 0.07
H -1.46 1.29 -1.88
H -1.85 2.42 -0.58
H 0.55 2.87 -0.23
H 0.14 3.11 -1.93
H 2.06 1.76 -1.82
H 2.14 -0.37 -0.94
H 1.75 0.72 0.39
H -0.23 -0.88 -1.27
H 1.15 -2.85 -0.69
H 1.32 -3.24 1.03
H 2.28 -1.94 0.34
H -1.75 -1.61 1.31
H -0.79 -3.05 1.59
H -1.35 -2.68 -0.05

C[C@H]1CCNC[C@@H]1N(C)C, C8H18N2:

Vibrational wavenumbers, cm⁻¹: 58, 107, 174, 194, 214, 245, 253, 281, 283, 362, 376, 406, 434, 458, 472, 538, 579, 800, 810, 851, 897, 923, 966, 985, 995, 1041, 1068, 1078, 1096, 1119, 1127, 1157, 1176, 1183, 1190, 1201, 1236, 1271, 1298, 1318, 1326, 1342, 1348, 1374, 1390, 1409, 1412, 1430, 1445, 1472, 1482, 1486, 1490, 1496, 1502, 1503, 1509, 1511, 1515, 1526, 2931, 2939, 2946, 2958, 3002, 3025, 3028, 3032, 3066, 3071, 3078, 3080, 3082, 3097, 3116, 3124, 3131, 3534
Zero-point energy: 7.094 eV
Entropy at 298.15 K (vibrations below 60 cm^-1 counted as 60): 418.7 J/(mol K)
Rotational constants (GHz): 1.876, 1.054, 0.807

28
C8H18N2
C 1.76 0.90 1.35
C 1.02 -0.20 0.60
C 0.86 -1.44 1.47
C 0.07 -2.53 0.77
N -1.24 -1.99 0.39
C -1.09 -0.89 -0.56
C -0.36 0.27 0.13
N -0.29 1.50 -0.65
C 0.31 1.35 -1.97
C -1.57 2.17 -0.75
H 1.19 1.21 2.22
H 1.92 1.77 0.72
H 2.73 0.54 1.70
H 1.60 -0.49 -0.28
H 1.84 -1.82 1.75
H 0.34 -1.17 2.40
H 0.64 -2.88 -0.10
H -0.09 -3.38 1.43
H -1.80 -2.72 -0.03
H -0.52 -1.19 -1.45
H -2.08 -0.58 -0.88
H -0.94 0.51 1.03
H 0.48 2.34 -2.39
H -0.32 0.80 -2.68
H 1.27 0.85 -1.90
H -1.99 2.32 0.24
H -2.31 1.62 -1.36
H -1.43 3.15 -1.21

CC[C@H](C)Oc1ccc(F)c([N+](=O)[O-])c1F, C10H11F2NO3:

Vibrational wavenumbers, cm⁻¹: 29, 43, 56, 95, 106, 122, 149, 170, 205, 216, 219, 238, 280, 291, 367, 374, 407, 417, 431, 498, 527, 529, 577, 623, 668, 723, 739, 771, 777, 820, 823, 850, 909, 939, 979, 1002, 1033, 1058, 1074, 1150, 1159, 1171, 1211, 1249, 1288, 1306, 1318, 1339, 1353, 1384, 1399, 1417, 1419, 1423, 1483, 1498, 1505, 1507, 1509, 1518, 1548, 1605, 1652, 1677, 3020, 3042, 3044, 3048, 3087, 3117, 3129, 3132, 3135, 3219, 3234
Zero-point energy: 5.544 eV
Entropy at 298.15 K (vibrations below 60 cm^-1 counted as 60): 522.8 J/(mol K)
Rotational constants (GHz): 1.025, 0.295, 0.254

27
C10H11F2NO3
C 2.63 2.07 0.91
C 2.40 0.76 1.65
C 0.99 0.22 1.50
C 0.77 -1.03 2.32
O 0.84 -0.06 0.10
C -0.41 -0.20 -0.40
C -1.61 -0.01 0.28
C -2.84 -0.17 -0.36
C -2.87 -0.54 -1.68
F -4.03 -0.69 -2.32
C -1.69 -0.73 -2.39
N -1.72 -1.11 -3.80
O -1.20 -0.34 -4.59
O -2.26 -2.17 -4.07
C -0.47 -0.56 -1.75
F 0.65 -0.76 -2.42
H 3.64 2.43 1.05
H 1.94 2.84 1.26
H 2.47 1.93 -0.16
H 3.10 -0.00 1.30
H 2.59 0.90 2.72
H 0.28 1.01 1.78
H 1.51 -1.78 2.05
H 0.87 -0.81 3.38
H -0.22 -1.45 2.15
H -1.60 0.26 1.32
H -3.76 -0.02 0.17

NC(=O)c1n[nH]c(NO)n1, C3H5N5O2:

Vibrational wavenumbers, cm⁻¹: 57, 78, 144, 176, 228, 255, 330, 369, 407, 456, 554, 591, 602, 660, 679, 710, 749, 808, 894, 1002, 1049, 1085, 1107, 1150, 1284, 1327, 1390, 1410, 1425, 1527, 1563, 1616, 1628, 1785, 3531, 3605, 3685, 3751, 3819
Zero-point energy: 2.944 eV
Entropy at 298.15 K (vibrations below 60 cm^-1 counted as 60): 397.3 J/(mol K)
Rotational constants (GHz): 4.279, 0.744, 0.638

15
C3H5N5O2
N 0.65 -2.75 0.97
C -0.38 -1.97 1.38
O -1.20 -2.30 2.21
C -0.40 -0.64 0.70
N -1.33 0.26 0.94
N -0.95 1.28 0.13
C 0.16 0.93 -0.55
N 0.83 1.79 -1.41
O -0.08 2.75 -1.93
N 0.55 -0.28 -0.22
H 0.76 -3.65 1.39
H 1.32 -2.39 0.31
H -1.50 2.11 0.03
H 1.20 1.26 -2.20
H 0.37 3.58 -1.75